Reaction energies (calculated, gas phase, 298.15 K, ±2 kJ/mol)

reaction: ΔH (kJ/mol); Gibbs energy of reaction (kJ/mol)
O=C(CCO)C1CO1 + NO (hydroxylamine) -> OCCC(=NO)C1CO1 + O (water): -31; -26
O=C(CCO)C1CO1 -> O=CCC(=O)C1CO1 + [H][H] (hydrogen): 88; 50
O=C(CCO)C1CO1 + CN (methylamine) -> CN=C(CCO)C1CO1 + O (water): 1; 6
O=C(CCO)C1CO1 + C#N (hydrogen cyanide) -> N#CC(O)(CCO)C1CO1: -42; 6
O=C(CCO)C1CO1 + ClCl (chlorine) -> O=C(CC(O)Cl)C1CO1 + Cl (hydrogen chloride): -143; -139
O=C(CCO)C1CO1 + O (water) -> O=C(CCO)C(O)CO: -99; -52
O=C(CCO)C1CO1 -> C=CC(=O)C1CO1 + O (water): 44; -4
O=C(CCO)C1CO1 + C (methane) -> CCC(=O)C1CO1 + CO (methanol): 30; 20